**Geometry (computed, gas phase, Å, at the energy minimum)**

26
C11H12N2O
C 0.1485 -0.3788 -0.3445
C 0.7191 1.2789 1.3994
H -0.3494 3.8241 0.9418
H 1.2167 2.9645 2.6540
C 1.3349 2.6566 1.6156
H 1.8072 3.0740 -1.0796
H 1.8375 0.8514 -0.3871
C -1.3189 -5.0352 -0.4358
C 0.6966 3.6687 0.6709
N -2.3547 -5.0755 -1.2695
H 0.2293 -3.8992 0.5520
H -2.4886 -1.9406 -2.1263
C 0.7613 3.1552 -0.7554
H -1.0540 -5.9852 0.0067
N -2.7520 -3.9475 -1.8623
O 0.1318 1.8869 -0.8813
H 1.2032 4.6328 0.7334
C -2.1120 -2.8135 -1.6114
H 0.2385 3.8123 -1.4458
C -0.6063 -3.8798 -0.1316
H 2.4095 2.6059 1.4173
C -0.3756 -1.4533 -0.5173
H -0.3294 1.2759 1.7020
H 1.2386 0.5164 1.9805
C 0.7821 0.9119 -0.0829
C -1.0140 -2.7071 -0.7427

Structure: C(#C[C@@H]1CCCCO1)c1ccnnc1